# Bond dissociation enthalpies, calculated (gas phase, 298.15 K, some bonds left out, ±0.02 eV)

## N#CCC(CBr)N=O

bond: radicals formed; bond dissociation enthalpy (eV)
C-N: N#CC[CH]CBr + [N]=O; 1.554
C-C: [CH2]C#N + O=N[CH]CBr; 2.274
C-C: N#CC[CH]N=O + [CH2]Br; 2.616
C-H: N#CC[C](CBr)N=O + hydrogen atom, [H]; 3.025
C-H: N#C[CH]C(CBr)N=O + hydrogen atom, [H]; 4.051
C-C: [C]#N + [CH2]C(CBr)N=O; 5.208

## N#CCCC(C#N)N=O

C-N: N#C[CH]CCC#N + [N]=O; 1.179
C-C: [CH2]CC#N + N#C[CH]N=O; 2.577
C-H: N#CCC[C](C#N)N=O + hydrogen atom, [H]; 2.958
C-C: N#CCC[CH]N=O + [C]#N; 3.677
C-H: N#C[CH]CC(C#N)N=O + hydrogen atom, [H]; 4.097
C-C: [C]#N + [CH2]CC(C#N)N=O; 5.178

## N#CCCC(CN)N=O

C-N: N#CCC[CH]CN + [N]=O; 1.715
C-C: N#CCC[CH]N=O + [CH2]N; 2.347
C-C: [CH2]CC#N + NC[CH]N=O; 2.603
C-H: N#CCC[C](CN)N=O + hydrogen atom, [H]; 2.974
C-C: [CH2]C#N + [CH2]C(CN)N=O; 3.515
C-H: N#CCCC([CH]N)N=O + hydrogen atom, [H]; 3.852
C-H: N#C[CH]CC(CN)N=O + hydrogen atom, [H]; 4.052
C-H: N#CC[CH]C(CN)N=O + hydrogen atom, [H]; 4.341
N-H: N#CCCC(C[NH])N=O + hydrogen atom, [H]; 4.393
C-C: [C]#N + [CH2]CC(CN)N=O; 5.236